# Computed proton affinities (gas phase, 298.15 K, ±3 kJ/mol)

## CC(CC(=O)O)N1CCCC2CCCSC2N1

ion formed	atom	proton affinity (kJ/mol)
CC(CC(=O)O)[NH+]1CCCC2CCCSC2N1	N	984
CC(CC(=O)O)N1CCCC2CCCSC2[NH2+]1	N	961
CC(CC(=O)O)N1CCCC2CCC[SH+]C2N1	S	871

## CC(CC(=O)OB(O)O)OCc1cccc(C(=O)OC[N+](=O)[O-])c1

ion formed	atom	proton affinity (kJ/mol)
CC(CC(=O)OB(O)O)[OH+]Cc1cccc(C(=O)OC[N+](=O)[O-])c1	O	861
CC(CC(=[OH+])OB(O)O)OCc1cccc(C(=O)OC[N+](=O)[O-])c1	O	857
CC(CC(=O)OB(O)O)OCc1cccc(C(=[OH+])OC[N+](=O)[O-])c1	O	821
CC(CC(=O)OB(O)[OH2+])OCc1cccc(C(=O)OC[N+](=O)[O-])c1	O	785

## CC(CC(=O)c1ccccc1)Oc1cc(F)c(C(=O)F)cc1C#N

ion formed	atom	proton affinity (kJ/mol)
CC(CC(=[OH+])c1ccccc1)Oc1cc(F)c(C(=O)F)cc1C#N	O	882
CC(CC(=O)c1ccccc1)Oc1cc(F)c(C(=O)F)cc1C#[NH+]	N	832
CC(CC(=O)c1ccccc1)Oc1cc(F)c(C(=[OH+])F)cc1C#N	O	819

## CC(CC(C)(C)c1cc(CO)cc2cnncc12)c1ccccc1

ion formed	atom	proton affinity (kJ/mol)
CC(CC(C)(C)c1cc(CO)cc2cn[nH+]cc12)c1ccccc1	N	998
CC(CC(C)(C)c1cc(CO)cc2c[nH+]ncc12)c1ccccc1	N	995
CC(CC(C)(C)c1cc(C[OH2+])cc2cnncc12)c1ccccc1	O	828